# Geometry (computed, isolated molecules, Å, at the energy minimum)

27
C8H17NO
C -0.2020 2.2428 0.5693
H -2.3559 2.0408 0.3122
H 0.4720 2.8224 1.2037
H -1.8583 3.5697 1.0053
H 1.8496 0.9848 -0.6943
C -0.3076 -1.4594 -0.2067
N -0.6033 -0.0247 -0.2507
C 1.6790 0.5919 0.3119
H 3.1098 -1.0133 0.0779
H 1.3190 -1.4004 -1.5897
H -1.5806 0.1040 -0.0131
O -1.1106 -1.5969 -2.4941
C -1.2452 -2.1359 -1.1945
H -1.8279 2.1142 1.9959
C 2.0658 -0.8800 0.3629
H 1.3738 -2.7571 -0.4693
H -0.9720 -0.6514 -2.3627
H 2.2870 1.1775 1.0040
C 1.1563 -1.6906 -0.5503
H 0.0660 0.4452 1.7011
C -1.6416 2.5029 0.9936
H -0.5021 -1.8777 0.7943
H -1.0235 -3.2009 -1.2579
H 1.9675 -1.2418 1.3909
H -2.2788 -2.0277 -0.8408
H -0.0473 2.5796 -0.4581
C 0.2111 0.7819 0.6592
SMILES: CC[C@@H]1CCC[C@H](CO)N1